Relaxed molecules, calculated positions (pm). Atoms in the order of the SMILES, hydrogens last

atom x y z
C1 163.0 16.3 -366.0
C2 194.4 -100.2 -296.6
C3 204.4 -98.3 -158.1
C4 183.7 19.7 -86.7
C5 191.3 20.1 64.1
C6 64.4 -31.6 127.6
C7 62.5 -152.8 196.4
C8 -55.2 -199.4 254.1
C9 -172.1 -125.3 243.6
C10 -171.8 -4.4 174.0
C11 -297.7 72.7 159.5
C12 -341.0 124.1 29.1
O13 -285.3 211.4 127.3
C14 -53.6 41.7 117.1
C15 152.7 135.9 -157.1
C16 142.1 134.4 -295.8
H17 155.4 15.0 -473.8
H18 211.3 -192.3 -350.5
H19 228.4 -189.3 -104.5
H20 210.4 121.7 98.7
H21 275.3 -41.5 96.6
H22 153.6 -210.5 205.6
H23 -55.4 -293.1 308.0
H24 -263.6 -160.9 289.3
H25 -374.4 51.3 233.1
H26 -277.4 105.6 -56.6
H27 -446.3 138.8 9.2
H28 -54.1 136.7 65.1
H29 137.0 228.4 -103.0
H30 118.2 225.5 -348.9

SMILES: c1ccc(Cc2cccc([C@@H]3CO3)c2)cc1

atom x y z
N1 49.8 -78.2 -317.5
C2 40.7 -101.4 -204.6
C3 28.5 -120.7 -60.2
C4 -73.1 -23.0 1.5
C5 -73.7 -37.3 153.1
C6 -126.1 -169.0 202.8
O7 -166.9 -257.9 131.8
C8 -45.8 121.6 -42.3
C9 96.3 164.2 -11.5
N10 176.5 182.6 -119.2
O11 135.8 179.3 103.0
H12 127.2 -104.9 -16.2
H13 -1.7 -223.2 -40.1
H14 -171.9 -50.6 -35.7
H15 -136.0 40.4 198.5
H16 25.8 -20.7 195.2
H17 -126.6 -180.8 312.5
H18 -112.4 188.7 11.9
H19 -66.9 131.9 -148.7
H20 273.3 203.3 -102.8
H21 147.2 155.7 -211.4

SMILES: N#CC[C@@H](CC=O)CC(N)=O

atom x y z
C1 197.5 -44.9 -114.5
C2 95.4 30.8 -74.7
C3 -18.1 73.5 -164.4
C4 -4.3 26.3 -301.8
N5 8.8 -12.0 -410.1
C6 85.0 82.0 66.1
O7 -42.5 55.6 123.6
C8 -68.8 -78.1 143.3
C9 -173.6 -111.5 218.5
O10 -254.7 -20.7 279.0
H11 274.8 -73.5 -44.6
H12 206.7 -78.7 -216.8
H13 -25.6 182.4 -165.6
H14 -112.5 36.9 -123.8
H15 164.1 39.1 127.9
H16 94.2 190.6 67.8
H17 -5.3 -150.7 94.8
H18 -201.4 -214.0 235.9
H19 -219.6 66.9 259.4

SMILES: C=C(CC#N)CO/C=C\O

atom x y z
C1 -291.4 39.0 65.0
O2 -158.8 87.5 90.4
C3 -69.8 -7.3 118.5
O4 -96.2 -124.4 131.5
C5 72.4 49.0 130.9
N6 83.1 158.2 225.4
O7 155.0 -54.0 176.0
C8 118.9 99.7 -6.7
C9 103.0 -0.7 -114.5
C10 185.3 -94.1 -168.3
C11 108.3 -165.1 -266.0
C12 -15.1 -109.7 -263.9
O13 -20.8 -9.2 -172.3
H14 -351.2 127.1 44.5
H15 -329.3 -14.3 151.6
H16 -289.8 -27.6 -20.9
H17 13.2 228.8 206.2
H18 68.0 122.7 319.0
H19 103.9 -135.6 168.2
H20 224.0 124.9 5.5
H21 64.1 190.4 -32.0
H22 288.1 -110.4 -140.8
H23 140.6 -246.3 -328.9
H24 -105.4 -128.5 -318.6

SMILES: COC(=O)[C@@](N)(O)Cc1ccco1

atom x y z
N1 -68.8 69.9 -214.5
C2 -23.0 -38.7 -149.9
O3 -35.6 -153.9 -186.9
C4 45.1 -10.2 -15.0
O5 135.2 -112.5 12.4
O6 108.4 113.2 -24.5
C7 -63.9 -10.4 93.2
N8 -1.7 -3.1 228.5
O9 81.9 85.2 246.7
O10 -38.3 -82.6 312.5
H11 -106.4 57.3 -306.7
H12 -32.1 159.5 -187.6
H13 112.9 -185.0 -47.9
H14 135.7 137.4 65.1
H15 -120.7 -102.7 90.4
H16 -128.8 76.4 84.3

SMILES: NC(=O)C(O)(O)C[N+](=O)[O-]

atom x y z
C1 191.4 -26.7 3.1
N2 52.1 -59.2 -18.1
C3 1.3 -177.8 17.7
O4 -117.4 -207.5 10.6
C5 -35.8 43.3 -75.7
B6 -135.5 109.7 30.8
O7 -142.5 244.8 49.4
O8 -217.6 33.1 104.9
H9 201.6 56.4 73.0
H10 239.0 0.7 -91.1
H11 242.7 -113.2 44.5
H12 76.9 -248.4 54.6
H13 -95.5 -4.6 -153.7
H14 28.8 115.9 -125.1
H15 -81.5 293.9 -5.4
H16 -208.1 -60.3 81.0

SMILES: CN(C=O)CB(O)O